## Acidities (calculated, isolated molecules, 298.15 K, ±2 kJ/mol)

### N#CCC(O)C(=O)CC(F)F

ion formed	atom	deprotonation enthalpy (kJ/mol)
N#CCC(O)C(=O)[CH-]C(F)F	C	1380.5
N#CC[C-](O)C(=O)CC(F)F	C	1425.4
N#CCC([O-])C(=O)CC(F)F	O	1441.3
N#C[CH-]C(O)C(=O)CC(F)F	C	1470.8

### N#CCC(O)C(=O)C[N+](=O)[O-]

ion formed	atom	deprotonation enthalpy (kJ/mol)
N#CCC(O)C(=O)[CH-][N+](=O)[O-]	C	1309.9
N#CC[C-](O)C(=O)C[N+](=O)[O-]	C	1400.8
N#CCC([O-])C(=O)C[N+](=O)[O-]	O	1431.6
N#C[CH-]C(O)C(=O)C[N+](=O)[O-]	C	1454.4

### N#CCCC(=O)C(O)OC(F)(F)F

ion formed	atom	deprotonation enthalpy (kJ/mol)
N#CC[CH-]C(=O)C(O)OC(F)(F)F	C	1384.7
N#CCCC(=O)[C-](O)OC(F)(F)F	C	1438.3
N#C[CH-]CC(=O)C(O)OC(F)(F)F	C	1475.4

### N#CCCC(=O)C(O)Oc1ccccc1

ion formed	atom	deprotonation enthalpy (kJ/mol)
N#CC[CH-]C(=O)C(O)Oc1ccccc1	C	1407.3
N#CCCC(=O)C([O-])Oc1ccccc1	O	1408.4
N#CCCC(=O)[C-](O)Oc1ccccc1	C	1454.9
N#C[CH-]CC(=O)C(O)Oc1ccccc1	C	1496.6